Calculated reaction thermochemistry (gas phase, 298.15 K, ±0.5 to 1 kcal/mol)

| reaction | type | ΔH (kcal/mol) | Gibbs energy of reaction (kcal/mol) | log10 K |
| --- | --- | --- | --- | --- |
| N#Cc1ccc(C2C=CCCC2)cc1 + Cl (hydrogen chloride) -> N#Cc1ccc(C2CCCC(Cl)C2)cc1 | addition of hydrogen chloride to the C=C bond | -15.9 | -4.6 | 3.4 |
| COc1ccc(-c2ccc(C3CC3)s2)cc1 + O[N+](=O)[O-] (nitric acid) -> COc1ccc(-c2sc(C3CC3)cc2[N+](=O)[O-])cc1 + O (water) | nitration of the aromatic ring with nitric acid | -27.0 | -25.3 | 18.6 |
| O=C(OCCO)c1cccc(Cl)c1 -> O=CCOC(=O)c1cccc(Cl)c1 + [H][H] (hydrogen) | loss of hydrogen from the alcohol | 20.4 | 11.5 | -8.5 |
| CC(=O)NCCOC(F)(F)F + C (methane) -> CC (ethane) + O=CNCCOC(F)(F)F | exchange of groups with methane | 9.1 | 8.8 | -6.4 |
| O=C(OCCl)C(O)C1CC1 + O (water) -> O=C(OCO)C(O)C1CC1 + Cl (hydrogen chloride) | exchange of chlorine for hydroxyl | -2.9 | -2.0 | 1.5 |
| O=S(=O)(O)CCF + C (methane) -> CCF + CS(=O)(=O)O | exchange of groups with methane | 1.6 | -1.0 | 0.7 |
| CS(=O)(=O)C1CCN(Br)C(=O)C1 + ClCl (chlorine) -> O=C1CC(S(=O)(=O)CCl)CCN1Br + Cl (hydrogen chloride) | chlorination of a saturated carbon | -22.9 | -22.0 | 16.1 |
| C#CC1NC1C=O + NO (hydroxylamine) -> C#CC1NC1C=NO + O (water) | oxime formation | -12.1 | -10.9 | 8.0 |
| C=CCOC=Cc1ccc(OC)cc1 + [H][H] (hydrogen) -> C=CCOCCc1ccc(OC)cc1 | hydrogenation of the C=C bond | -24.1 | -15.3 | 11.2 |
| CC(=O)c1cccc(NCCN)c1 + ClCl (chlorine) -> CC(=O)c1cc(Cl)cc(NCCN)c1 + Cl (hydrogen chloride) | chlorination of the aromatic ring | -29.4 | -28.9 | 21.2 |
| O=C=NCCCl + C (methane) -> CCCl (chloroethane) + CN=C=O | exchange of groups with methane | 3.7 | 1.2 | -0.9 |
| OCC1CN(Cc2ccc(C(F)F)cc2)C1 + ClCl (chlorine) -> OCC1CN(Cc2ccc(C(F)(F)Cl)cc2)C1 + Cl (hydrogen chloride) | chlorination of a saturated carbon | -28.4 | -28.0 | 20.5 |